## Conformers (computed, gas phase, atoms numbered as in the SMILES, hydrogens last, from a machine-learned potential, ±0.004 eV)

### NS(=O)(=O)c1ccc2cc(S(=O)(=O)c3ccoc3)ccc2c1

conformer: shape | ΔE (eV)
- 1: H23-N1-S2-O3 -6°; N1-S2-C5-C6 72°; C9-C10-S11-O12 -141°; C10-S11-C14-C15 -74° | 0.000
- 2: H23-N1-S2-O3 -119°; N1-S2-C5-C6 -72°; C9-C10-S11-O12 -12°; C10-S11-C14-C15 -76° | 0.006
- 3: H23-N1-S2-O3 -119°; N1-S2-C5-C6 -70°; C9-C10-S11-O12 152°; C10-S11-C14-C15 -74° | 0.014

### NS(=O)(=O)c1ccc2ccc(Nc3ccnnc3CCO)cc2c1

- 1: H25-N1-S2-O3 142°; N1-S2-C5-C6 -69°; C10-C11-N12-C13 -51°; C11-N12-C13-C14 -7°; N17-C18-C19-C20 -95°; hydrogen bond N12-H···O21 1.96 Å | 0.000
- 2: H25-N1-S2-O3 141°; N1-S2-C5-C6 -71°; C10-C11-N12-C13 143°; C11-N12-C13-C14 -11°; N17-C18-C19-C20 -94°; hydrogen bond N12-H···O21 1.96 Å | 0.009
- 3: H25-N1-S2-O3 120°; N1-S2-C5-C6 73°; C10-C11-N12-C13 -50°; C11-N12-C13-C14 -3°; N17-C18-C19-C20 -4°; hydrogen bond O21-H···N17 2.12 Å | 0.053
- 4: H25-N1-S2-O3 141°; N1-S2-C5-C6 159°; C10-C11-N12-C13 -50°; C11-N12-C13-C14 -2°; N17-C18-C19-C20 -4°; hydrogen bond O21-H···N17 2.12 Å | 0.115

### NS(=O)(=O)c1ccc2ccsc2c1Cc1ccc[nH]1

- 1: H20-N1-S2-O3 -174°; N1-S2-C5-C6 -96°; C12-C13-C14-C15 110°; C13-C14-C15-C16 -57° | 0.000
- 2: H20-N1-S2-O3 -49°; N1-S2-C5-C6 100°; C12-C13-C14-C15 -101°; C13-C14-C15-C16 -129° | 0.041
- 3: H20-N1-S2-O3 -27°; N1-S2-C5-C6 -117°; C12-C13-C14-C15 -77°; C13-C14-C15-C16 110°; hydrogen bond N19-H···O3 2.02 Å | 0.059
- 4: H20-N1-S2-O3 1°; N1-S2-C5-C6 1°; C12-C13-C14-C15 -75°; C13-C14-C15-C16 110°; hydrogen bond N19-H···O4 2.02 Å | 0.105

### NS(=O)(=O)c1ccc2cnccc2c1

- 1: H15-N1-S2-O3 8°; N1-S2-C5-C6 -72° | 0.000
- 2: H15-N1-S2-O3 49°; N1-S2-C5-C6 -80° | 0.011

### NS(=O)(=O)c1ccc2cnccc2c1OCO

- 1: H18-N1-S2-O3 -171°; N1-S2-C5-C6 -124°; C13-C14-O15-C16 -77°; C14-O15-C16-O17 -43°; O15-C16-O17-H27 -58°; hydrogen bond O17-H···O4 1.89 Å | 0.000
- 2: H18-N1-S2-O3 163°; N1-S2-C5-C6 -124°; C13-C14-O15-C16 -84°; C14-O15-C16-O17 -130°; O15-C16-O17-H27 72°; hydrogen bond O17-H···O4 1.92 Å | 0.062
- 3: H18-N1-S2-O3 28°; N1-S2-C5-C6 -120°; C13-C14-O15-C16 -76°; C14-O15-C16-O17 -46°; O15-C16-O17-H27 -56°; hydrogen bond O17-H···O4 1.89 Å | 0.072
- 4: H18-N1-S2-O3 129°; N1-S2-C5-C6 5°; C13-C14-O15-C16 -76°; C14-O15-C16-O17 -49°; O15-C16-O17-H27 -55°; hydrogen bond O17-H···O3 1.91 Å | 0.190
- 5: H18-N1-S2-O3 22°; N1-S2-C5-C6 -119°; C13-C14-O15-C16 -90°; C14-O15-C16-O17 81°; O15-C16-O17-H27 -86° | 0.196

### NS(=O)(=O)c1ccc2cncnc2c1

- 1: H15-N1-S2-O3 -122°; N1-S2-C5-C6 -73° | 0.000
- 2: H15-N1-S2-O3 -178°; N1-S2-C5-C6 -85° | 0.013